Calculated bond lengths and angles (gas phase, atoms numbered as in the SMILES, hydrogens last)

CS(=O)(=O)[C@H]1CC[C@@H](Br)C1:

bond	length (Å)
C1-S2	1.767
S2=O3	1.435
S2=O4	1.435
S2-C5	1.778
C5-C6	1.535
C6-C7	1.527
C7-C8	1.521
C8-Br9	1.965
C8-C10	1.529
C10-C5	1.546

angle	value (degrees)
C1-S2-O3	107.6
C1-S2-O4	107.8
C1-S2-C5	106.5
O3-S2-O4	120.1
O3-S2-C5	107.2
O4-S2-C5	107.0
S2-C5-C6	114.7
S2-C5-C10	114.9
C6-C5-C10	106.9
C5-C6-C7	102.7
C6-C7-C8	103.6
C7-C8-Br9	109.6
C7-C8-C10	104.7
Br9-C8-C10	110.7

CS(=O)(=O)[C@H]1CC[C@H](C2CC2)C1:

bond	length (Å)
C1-S2	1.769
S2=O3	1.435
S2=O4	1.437
S2-C5	1.779
C5-C6	1.549
C6-C7	1.528
C7-C8	1.527
C8-C9	1.500
C9-C10	1.502
C10-C11	1.505
C8-C12	1.532
C12-C5	1.541
C11-C9	1.501

angle	value (degrees)
C1-S2-O3	107.5
C1-S2-O4	108.0
C1-S2-C5	104.3
O3-S2-O4	119.6
O3-S2-C5	108.0
O4-S2-C5	108.4
S2-C5-C6	108.5
S2-C5-C12	112.7
C6-C5-C12	106.3
C5-C6-C7	104.2
C6-C7-C8	103.4
C7-C8-C9	115.0
C7-C8-C12	102.4
C9-C8-C12	113.8

CS(=O)(=O)[C@H]1CC[C@@H](C2CC2)C1:

bond	length (Å)
C1-S2	1.768
S2=O3	1.435
S2=O4	1.437
S2-C5	1.781
C5-C6	1.547
C6-C7	1.525
C7-C8	1.528
C8-C9	1.500
C9-C10	1.501
C10-C11	1.506
C8-C12	1.536
C12-C5	1.542
C11-C9	1.502

angle	value (degrees)
C1-S2-O3	107.7
C1-S2-O4	108.1
C1-S2-C5	103.7
O3-S2-O4	119.5
O3-S2-C5	108.2
O4-S2-C5	108.5
S2-C5-C6	108.6
S2-C5-C12	112.2
C6-C5-C12	106.3
C5-C6-C7	104.3
C6-C7-C8	103.4
C7-C8-C9	114.9
C7-C8-C12	102.8
C9-C8-C12	113.4

CS(=O)(=O)[C@H]1CC[C@H](CC#N)C1:

bond	length (Å)
C1-S2	1.767
S2=O3	1.438
S2=O4	1.435
S2-C5	1.783
C5-C6	1.546
C6-C7	1.531
C7-C8	1.526
C8-C9	1.528
C9-C10	1.464
C10#N11	1.156
C8-C12	1.528
C12-C5	1.542

angle	value (degrees)
C1-S2-O3	108.2
C1-S2-O4	107.8
C1-S2-C5	104.0
O3-S2-O4	119.5
O3-S2-C5	108.2
O4-S2-C5	108.1
S2-C5-C6	112.3
S2-C5-C12	108.3
C6-C5-C12	106.3
C5-C6-C7	104.9
C6-C7-C8	103.4
C7-C8-C9	114.8
C7-C8-C12	102.7
C9-C8-C12	114.0

CS(=O)(=O)[C@H]1CC[C@H](CN)C1:

bond	length (Å)
C1-S2	1.768
S2=O3	1.436
S2=O4	1.437
S2-C5	1.780
C5-C6	1.549
C6-C7	1.530
C7-C8	1.526
C8-C9	1.514
C9-N10	1.463
C8-C11	1.529
C11-C5	1.540

angle	value (degrees)
C1-S2-O3	107.5
C1-S2-O4	107.9
C1-S2-C5	104.4
O3-S2-O4	119.5
O3-S2-C5	107.9
O4-S2-C5	108.5
S2-C5-C6	108.3
S2-C5-C11	112.6
C6-C5-C11	106.4
C5-C6-C7	104.5
C6-C7-C8	103.6
C7-C8-C9	114.4
C7-C8-C11	102.6
C9-C8-C11	113.8

CS(=O)(=O)[C@H]1CC[C@H](Cl)C1:

bond	length (Å)
C1-S2	1.767
S2=O3	1.435
S2=O4	1.437
S2-C5	1.779
C5-C6	1.546
C6-C7	1.531
C7-C8	1.518
C8-Cl9	1.801
C8-C10	1.520
C10-C5	1.544

angle	value (degrees)
C1-S2-O3	107.9
C1-S2-O4	108.1
C1-S2-C5	104.0
O3-S2-O4	119.6
O3-S2-C5	108.1
O4-S2-C5	108.1
S2-C5-C6	112.6
S2-C5-C10	108.2
C6-C5-C10	106.6
C5-C6-C7	104.8
C6-C7-C8	103.8
C7-C8-Cl9	109.9
C7-C8-C10	103.4
Cl9-C8-C10	109.8